## Enthalpies of isomers (calculated, isolated molecules, 298.15 K, ±0.4 kcal/mol)

### C8H7BrO

{"isomer": "CC(=O)c1ccc(Br)cc1", "relative_enthalpy_kcal_per_mol": 0.0}
{"isomer": "CC(=O)c1cccc(Br)c1", "relative_enthalpy_kcal_per_mol": 0.2}
{"isomer": "O=Cc1cccc(CBr)c1", "relative_enthalpy_kcal_per_mol": 4.2}
{"isomer": "CC(=O)c1ccccc1Br", "relative_enthalpy_kcal_per_mol": 4.5}
{"isomer": "O=CCc1cccc(Br)c1", "relative_enthalpy_kcal_per_mol": 8.5}
{"isomer": "Oc1cccc(/C=C/Br)c1", "relative_enthalpy_kcal_per_mol": 13.7}
{"isomer": "C=Cc1cc(Br)ccc1O", "relative_enthalpy_kcal_per_mol": 14.0}
{"isomer": "Brc1ccc([C@H]2CO2)cc1", "relative_enthalpy_kcal_per_mol": 30.0}

### C17H28N2O2

{"isomer": "C=C[C@H]1CCC[C@H](C(=O)N[C@H]2CC[C@H]3OCCC[C@@H]32)NC1", "relative_enthalpy_kcal_per_mol": 0.0}
{"isomer": "C=C[C@H]1CCC[C@H](C(=O)N[C@H]2CC[C@H]3OCCC[C@H]32)NC1", "relative_enthalpy_kcal_per_mol": 1.7}
{"isomer": "C=C[C@H]1CCC[C@H](C(=O)N[C@@H]2CC[C@@H]3OCCC[C@H]23)NC1", "relative_enthalpy_kcal_per_mol": 1.9}
{"isomer": "C=C[C@H]1CCC[C@H](C(=O)N[C@H]2CC[C@@H]3OCCC[C@@H]23)NC1", "relative_enthalpy_kcal_per_mol": 2.7}